Reaction enthalpies from bond strengths, computed (gas phase, 298.15 K, bond dissociation enthalpies in kJ/mol, ±2 kJ/mol)

N#COc1nnsn1 + C (methane) → COC#N + c1nnsn1: ΔH 5.1 kJ/mol
  broken: O-C in N#COc1nnsn1 324.4, C-H in C (methane) 438.0
  formed: O-C in COC#N 268.6, C-H in c1nnsn1 488.7